Geometry, calculated (isolated molecules, Å, at the energy minimum)

29
C12H15NO
H -3.40 0.32 -2.88
N 2.49 2.88 -0.35
H 1.53 -0.48 -0.71
H 1.44 -2.85 -0.73
C -2.10 -0.64 -0.30
H 0.82 -0.22 2.41
H 2.97 0.60 1.74
C 0.82 0.66 1.76
C -0.38 0.62 0.85
H -2.57 -1.59 -0.51
C 2.35 1.90 0.25
C 2.24 -2.85 0.01
C -1.00 -0.59 0.56
H 3.28 -0.50 -0.44
H 2.13 -3.71 0.66
H -4.42 -0.36 -1.62
H -2.33 2.65 -1.04
C -0.87 1.78 0.26
H -0.63 -1.50 1.01
C -1.96 1.73 -0.60
H 0.78 1.54 2.39
C 2.31 -0.53 0.06
H -4.32 1.39 -1.83
H -0.40 2.73 0.48
C 2.17 0.65 1.01
H 3.20 -2.92 -0.50
O 2.18 -1.70 0.83
C -3.75 0.47 -1.86
C -2.59 0.52 -0.90

Structure: COC[C@@H](C#N)Cc1ccc(C)cc1